Enthalpies of isomers, computed (isolated molecules, 298.15 K):

C6H9ClO2 (±0.008 eV)

| isomer | ΔH relative to the lowest isomer listed (eV) |
| --- | --- |
| CCC(=O)/C=C\[C@H](O)Cl | 0.000 |
| CCC(=O)/C=C/[C@H](O)Cl | 0.027 |

C9H17NO2Si (±0.02 eV)

| isomer | ΔH relative to the lowest isomer listed (eV) |
| --- | --- |
| CC(=O)NCC(=O)/C=C/[Si](C)(C)C | 0.000 |
| CC(=O)C/C=N/C(=O)C[Si](C)(C)C | 0.144 |
| C=C[C@H](O/C=C\C(N)=O)[Si](C)(C)C | 0.917 |
| C=C(CO/C=C/C(N)=O)[Si](C)(C)C | 0.821 |